# Reaction enthalpies from bond strengths (calculated, gas phase, 298.15 K, bond dissociation enthalpies in kJ/mol, machine-learned potential, ±2 kJ/mol)

O=[N+]([O-])c1ccc(C(F)(F)F)nc1 + N (ammonia) → Nc1ccc([N+](=O)[O-])cn1 + FC(F)F (fluoroform); broken C-C in O=[N+]([O-])c1ccc(C(F)(F)F)nc1 433, N-H in N (ammonia) 449; formed C-N in Nc1ccc([N+](=O)[O-])cn1 454, C-H in FC(F)F (fluoroform) 446; ΔH 882 - 900 = -18 kJ/mol

CC(CCCl)S(C)(=O)=O + OO (hydrogen peroxide) → CS(=O)(=O)O + CC(O)CCCl; broken S-C in CC(CCCl)S(C)(=O)=O 298, O-O in OO (hydrogen peroxide) 210; formed S-O in CS(=O)(=O)O 378, C-O in CC(O)CCCl 404; ΔH 508 - 782 = -274 kJ/mol

N#Cc1ccc(C2C=CC=CC2=O)cc1 + [H][H] (hydrogen) → O=C1C=CC=CC1c1ccccc1 + C#N (hydrogen cyanide); broken C-C in N#Cc1ccc(C2C=CC=CC2=O)cc1 561, H-H in [H][H] (hydrogen) 435; formed C-H in O=C1C=CC=CC1c1ccccc1 472, C-H in C#N (hydrogen cyanide) 528; ΔH 996 - 1000 = -4 kJ/mol

Cc1cc(Cl)n[nH]1 + S (hydrogen sulfide) → Sc1cc(Cl)n[nH]1 + C (methane); broken C-C in Cc1cc(Cl)n[nH]1 467, S-H in S (hydrogen sulfide) 380; formed C-S in Sc1cc(Cl)n[nH]1 394, C-H in C (methane) 438; ΔH 847 - 832 = 15 kJ/mol

CC(=O)Oc1ccc(C2CO2)cc1 + CCl (chloromethane) → COc1ccc(C2CO2)cc1 ((4-methoxyphenyl)oxirane) + CC(=O)Cl (acetyl chloride); broken O-C in CC(=O)Oc1ccc(C2CO2)cc1 315, C-Cl in CCl (chloromethane) 350; formed O-C in COc1ccc(C2CO2)cc1 ((4-methoxyphenyl)oxirane) 268, C-Cl in CC(=O)Cl (acetyl chloride) 352; ΔH 665 - 620 = 45 kJ/mol

CS(=O)(=O)OCC1CO1 + N (ammonia) → NCC1CO1 (aminomethyloxirane) + CS(=O)(=O)O; broken C-O in CS(=O)(=O)OCC1CO1 354, N-H in N (ammonia) 449; formed C-N in NCC1CO1 (aminomethyloxirane) 351, O-H in CS(=O)(=O)O 452; ΔH 803 - 803 = 0 kJ/mol